# Binding of pairs of molecules (computed, isolated molecules, best geometry found, against the relaxed molecules far apart, from a machine-learned potential, ±0.1 kcal/mol)

pair: binding energy (kcal/mol) | closest contact
C=CC=O (acrolein) with CC (ethane): 1.8 | O···H 2.77 Å
CP(C)N1CC1 with C (methane): 1.8 | H···H 2.56 Å
CC(N)=O (acetamide) with CCCC (butane): 2.9 | H···H 2.42 Å
C=C[C@@H]1CO1 with CN(C)C (trimethylamine): 3.9 | H···N 2.45 Å
F[C@@H](Cl)C1CC1 with O (water): 3.9 | F···H 2.11 Å
N/N=C/C=O with CF (fluoromethane): 4.3 | H···F 2.22 Å
CSC(Cl)Cl with COC (dimethyl ether): 4.8 | H···O 2.08 Å
[Cl-] (chloride) with C=C (ethylene): 5.3 | Cl···H 2.50 Å
O=c1cc[nH]c(=O)[nH]1 (uracil) with O=CC=O (glyoxal): 8.5 | H···O 1.93 Å
N=C(O)CCCl with CC=O (acetaldehyde): 8.6 | H···O 1.82 Å
O/C=C/F with CNC(C)=O (N-methylacetamide): 11.9 | H···O 1.76 Å
CN(C=O)CF with O=c1cc[nH]c(=O)[nH]1 (uracil): 12.6 | O···H 1.80 Å

16
C=CC=O and CC, binding energy 1.8 kcal/mol
C -1.288 0.744 2.110
C -0.729 -0.398 1.702
C 0.734 -0.514 1.612
O 1.312 -1.513 1.249
H -0.670 1.592 2.377
H -2.358 0.864 2.187
H -1.310 -1.268 1.427
H 1.294 0.395 1.900
C 0.012 -0.628 -2.013
C 0.740 0.652 -1.627
H 0.486 -1.103 -2.870
H 0.021 -1.346 -1.195
H -1.026 -0.428 -2.278
H 0.250 1.145 -0.787
H 0.761 1.360 -2.454
H 1.769 0.445 -1.338

21
CP(C)N1CC1 and C, binding energy 1.8 kcal/mol
C -2.554 -0.671 0.157
P -1.403 -0.452 -1.245
C -0.709 -2.140 -1.323
N -0.101 0.290 -0.361
C -0.075 1.758 -0.433
C 0.899 0.961 -1.204
H -2.944 0.299 0.464
H -3.394 -1.288 -0.161
H -2.052 -1.141 1.003
H 0.132 -2.159 -2.015
H -0.373 -2.469 -0.339
H -1.470 -2.824 -1.698
H 0.235 2.247 0.480
H -0.866 2.247 -0.989
H 1.916 0.871 -0.852
H 0.762 0.915 -2.278
C 2.397 0.710 2.158
H 2.129 0.912 3.191
H 3.200 -0.021 2.132
H 1.533 0.322 1.622
H 2.737 1.631 1.691

23
CC(N)=O and CCCC, binding energy 2.9 kcal/mol
C 1.483 -0.070 2.914
C 1.309 -0.742 1.574
N 2.186 -0.367 0.606
O 0.438 -1.566 1.373
H 0.587 0.511 3.123
H 1.567 -0.839 3.677
H 2.352 0.582 2.959
H 2.868 0.349 0.758
H 2.065 -0.742 -0.318
C 0.375 0.682 -2.412
C -0.658 -0.183 -1.703
C -1.466 0.595 -0.676
C -2.497 -0.274 0.030
H 1.066 1.128 -1.694
H -0.106 1.499 -2.950
H 0.958 0.109 -3.133
H -0.176 -1.025 -1.200
H -1.338 -0.617 -2.441
H -0.783 1.025 0.062
H -1.959 1.437 -1.170
H -3.193 -0.706 -0.690
H -2.005 -1.087 0.561
H -3.078 0.302 0.750